Calculated effects of one substituent (gas phase):

Length of the C:O bond

substituent: molecule | length of the C:O bond (Å)
H: Nc1ccno1 | 1.336
methylthio: CSc1cc(N)on1 | 1.336
methoxy: COc1cc(N)on1 | 1.338
chloro: Nc1cc(Cl)no1 | 1.338
carbamoyl: NC(=O)c1cc(N)on1 | 1.343

Length of the C=S bond

substituent: molecule | length of the C=S bond (Å)
fluoro: CS(=O)(=O)CC(F)=S | 1.604
bromo: CS(=O)(=O)CC(=S)Br | 1.607
H: CS(=O)(=O)CC=S | 1.614
aminomethyl: CS(=O)(=O)CC(=S)CN | 1.624
isopropyl: CC(C)C(=S)CS(C)(=O)=O | 1.625

Length of the N:N bond

substituent: molecule | length of the N:N bond (Å)
formyl: O=Cc1cc(C(F)(F)F)[nH]n1 | 1.329
ethynyl: C#Cc1cc(C(F)(F)F)[nH]n1 | 1.333
vinyl: C=Cc1cc(C(F)(F)F)[nH]n1 | 1.336
H: FC(F)(F)c1ccn[nH]1 | 1.337
hydroxymethyl: OCc1cc(C(F)(F)F)[nH]n1 | 1.338